Conformers, calculated (gas phase, atoms numbered as in the SMILES, hydrogens last, ±0.4 kJ/mol)

C=CC[C@@H](C=C)OC/C=C\c1ccccc1:

conformer: shape | relative energy (kJ/mol)
1: C1-C2-C3-C4 -122°; C2-C3-C4-C5 66°; C3-C4-C5-C6 -129°; C3-C4-O7-C8 166°; C4-O7-C8-C9 -76° | 0.00
2: C1-C2-C3-C4 118°; C2-C3-C4-C5 172°; C3-C4-C5-C6 -126°; C3-C4-O7-C8 163°; C4-O7-C8-C9 -77° | 0.10
3: C1-C2-C3-C4 117°; C2-C3-C4-C5 173°; C3-C4-C5-C6 -122°; C3-C4-O7-C8 165°; C4-O7-C8-C9 -180° | 0.98
4: C1-C2-C3-C4 119°; C2-C3-C4-C5 64°; C3-C4-C5-C6 -121°; C3-C4-O7-C8 169°; C4-O7-C8-C9 -173° | 2.38
5: C1-C2-C3-C4 123°; C2-C3-C4-C5 -66°; C3-C4-C5-C6 111°; C3-C4-O7-C8 155°; C4-O7-C8-C9 172° | 6.37

C=CC[C@@H](C=C)OC/C=C/c1cccs1:

1: C1-C2-C3-C4 117°; C2-C3-C4-C5 168°; C3-C4-C5-C6 116°; C3-C4-O7-C8 141°; C4-O7-C8-C9 -73° | 0.00
2: C1-C2-C3-C4 -121°; C2-C3-C4-C5 65°; C3-C4-C5-C6 -123°; C3-C4-O7-C8 166°; C4-O7-C8-C9 177° | 2.26
3: C1-C2-C3-C4 121°; C2-C3-C4-C5 174°; C3-C4-C5-C6 -120°; C3-C4-O7-C8 166°; C4-O7-C8-C9 -173° | 2.32
4: C1-C2-C3-C4 111°; C2-C3-C4-C5 57°; C3-C4-C5-C6 104°; C3-C4-O7-C8 157°; C4-O7-C8-C9 175° | 4.55
5: C1-C2-C3-C4 121°; C2-C3-C4-C5 -62°; C3-C4-C5-C6 -111°; C3-C4-O7-C8 173°; C4-O7-C8-C9 92° | 5.34

C=CC[C@@H](C=C)OC/C=C\c1cccs1:

1: C1-C2-C3-C4 -111°; C2-C3-C4-C5 -180°; C3-C4-C5-C6 -118°; C3-C4-O7-C8 168°; C4-O7-C8-C9 180° | 0.00
2: C1-C2-C3-C4 -123°; C2-C3-C4-C5 173°; C3-C4-C5-C6 -123°; C3-C4-O7-C8 165°; C4-O7-C8-C9 -66° | 0.62
3: C1-C2-C3-C4 120°; C2-C3-C4-C5 -63°; C3-C4-C5-C6 -121°; C3-C4-O7-C8 175°; C4-O7-C8-C9 96° | 6.90
4: C1-C2-C3-C4 101°; C2-C3-C4-C5 66°; C3-C4-C5-C6 122°; C3-C4-O7-C8 79°; C4-O7-C8-C9 72° | 7.34
5: C1-C2-C3-C4 110°; C2-C3-C4-C5 62°; C3-C4-C5-C6 119°; C3-C4-O7-C8 80°; C4-O7-C8-C9 171° | 10.20

C=CC/C=C/CO[C@@H](C#CC)C=C:

1: C1-C2-C3-C4 117°; C2-C3-C4-C5 117°; C4-C5-C6-O7 -119°; C5-C6-O7-C8 68°; C6-O7-C8-C9 63° | 0.00
2: C1-C2-C3-C4 118°; C2-C3-C4-C5 120°; C4-C5-C6-O7 124°; C5-C6-O7-C8 174°; C6-O7-C8-C9 65° | 2.74
3: C1-C2-C3-C4 -6°; C2-C3-C4-C5 120°; C4-C5-C6-O7 10°; C5-C6-O7-C8 80°; C6-O7-C8-C9 75° | 2.95
4: C1-C2-C3-C4 117°; C2-C3-C4-C5 118°; C4-C5-C6-O7 2°; C5-C6-O7-C8 -179°; C6-O7-C8-C9 67° | 3.35
5: C1-C2-C3-C4 118°; C2-C3-C4-C5 121°; C4-C5-C6-O7 5°; C5-C6-O7-C8 -177°; C6-O7-C8-C9 68° | 3.51

C=CC/C=C\CO[C@@H](C#CC)C=C:

1: C1-C2-C3-C4 10°; C2-C3-C4-C5 -106°; C4-C5-C6-O7 -115°; C5-C6-O7-C8 70°; C6-O7-C8-C9 66° | 0.00
2: C1-C2-C3-C4 -120°; C2-C3-C4-C5 -96°; C4-C5-C6-O7 87°; C5-C6-O7-C8 -162°; C6-O7-C8-C9 71° | 3.12
3: C1-C2-C3-C4 9°; C2-C3-C4-C5 -124°; C4-C5-C6-O7 30°; C5-C6-O7-C8 66°; C6-O7-C8-C9 58° | 4.86
4: C1-C2-C3-C4 -117°; C2-C3-C4-C5 -119°; C4-C5-C6-O7 124°; C5-C6-O7-C8 179°; C6-O7-C8-C9 65° | 6.45
5: C1-C2-C3-C4 15°; C2-C3-C4-C5 -105°; C4-C5-C6-O7 138°; C5-C6-O7-C8 -178°; C6-O7-C8-C9 67° | 6.76

C=CC/C=C/CO[C@@H](C)C=C:

1: C1-C2-C3-C4 10°; C2-C3-C4-C5 -119°; C4-C5-C6-O7 121°; C5-C6-O7-C8 -69°; C6-O7-C8-C9 170° | 0.00
2: C1-C2-C3-C4 117°; C2-C3-C4-C5 -11°; C4-C5-C6-O7 122°; C5-C6-O7-C8 -69°; C6-O7-C8-C9 170° | 0.17
3: C1-C2-C3-C4 -9°; C2-C3-C4-C5 117°; C4-C5-C6-O7 -7°; C5-C6-O7-C8 -82°; C6-O7-C8-C9 164° | 2.75
4: C1-C2-C3-C4 119°; C2-C3-C4-C5 -12°; C4-C5-C6-O7 -126°; C5-C6-O7-C8 179°; C6-O7-C8-C9 167° | 2.97
5: C1-C2-C3-C4 117°; C2-C3-C4-C5 114°; C4-C5-C6-O7 -131°; C5-C6-O7-C8 175°; C6-O7-C8-C9 156° | 4.43